**Proton affinities (computed, gas phase, 298.15 K, from a machine-learned potential, ±0.5 kcal/mol)**

OCOC=CC(F)(F)F:

| ion formed | atom | proton affinity (kcal/mol) |
| --- | --- | --- |
| [OH2+]COC=CC(F)(F)F | O | 177.3 |
| OC[OH+]C=CC(F)(F)F | O | 176.4 |

CCCNC(=O)c1cccc(O)c1:

| ion formed | atom | proton affinity (kcal/mol) |
| --- | --- | --- |
| CCCNC(=[OH+])c1cccc(O)c1 | O | 219.7 |
| CCCNC(=O)c1cccc([OH2+])c1 | O | 178.3 |

CC(=O)OCCCC(C)C:

| ion formed | atom | proton affinity (kcal/mol) |
| --- | --- | --- |
| CC(=[OH+])OCCCC(C)C | O | 200.5 |
| CC(=O)[OH+]CCCC(C)C | O | 183.6 |

C#CN1C=CCC1:

| ion formed | atom | proton affinity (kcal/mol) |
| --- | --- | --- |
| C#C[NH+]1C=CCC1 | N | 204.2 |

Sc1ccc2cc(C3CC3)oc2c1:

| ion formed | atom | proton affinity (kcal/mol) |
| --- | --- | --- |
| [SH2+]c1ccc2cc(C3CC3)oc2c1 | S | 194.3 |

C=CC(C#N)CCO:

| ion formed | atom | proton affinity (kcal/mol) |
| --- | --- | --- |
| C=CC(C#[NH+])CCO | N | 194.1 |
| C=CC(C#N)CC[OH2+] | O | 191.8 |

O=C(C=CC(O)S)[N+](=O)[O-]:

| ion formed | atom | proton affinity (kcal/mol) |
| --- | --- | --- |
| O=[N+]([O-])C(=[OH+])C=CC(O)S | O | 183.6 |
| O=C(C=CC([OH2+])S)[N+](=O)[O-] | O | 182.9 |
| O=C(C=CC(O)[SH2+])[N+](=O)[O-] | S | 179.8 |

C[Si](C)(C)C1COO1:

| ion formed | atom | proton affinity (kcal/mol) |
| --- | --- | --- |
| C[Si](C)(C)C1CO[OH+]1 | O | 189.2 |
| C[Si](C)(C)C1C[OH+]O1 | O | 186.4 |

CC(=O)CC=NCC(C)C:

| ion formed | atom | proton affinity (kcal/mol) |
| --- | --- | --- |
| CC(=O)CC=[NH+]CC(C)C | N | 232.1 |

OCN1CCOC(C(F)(F)F)C1:

| ion formed | atom | proton affinity (kcal/mol) |
| --- | --- | --- |
| OC[NH+]1CCOC(C(F)(F)F)C1 | N | 215.2 |
| OCN1CC[OH+]C(C(F)(F)F)C1 | O | 189.1 |

NCC1COC1=O:

| ion formed | atom | proton affinity (kcal/mol) |
| --- | --- | --- |
| [NH3+]CC1COC1=O | N | 213.7 |
| NCC1COC1=[OH+] | O | 196.2 |